## Reaction enthalpies from bond strengths, computed (gas phase, 298.15 K, bond dissociation enthalpies in kJ/mol, from a machine-learned potential, ±2 kJ/mol)

CCc1ccc(Br)[nH]1 + S (hydrogen sulfide) -> CCS + Brc1ccc[nH]1: ΔH 28.7 kJ/mol
  broken: C-C in CCc1ccc(Br)[nH]1 461.1, S-H in S (hydrogen sulfide) 380.5
  formed: C-S in CCS 310.7, C-H in Brc1ccc[nH]1 502.2